A distorted molecule, calculated positions (Å) and forces (eV/Å, ±0.009). Atoms in the order of the SMILES, hydrogens last

NC(O)(O)CF

Energy above the relaxed shape: 2.393 eV

12
positions, forces
N -0.761 -0.443 -1.194 -0.728 2.632 3.999
C -0.159 0.131 0.119 -8.020 4.179 -5.080
O -0.131 1.561 -0.224 9.607 -5.040 8.381
O -1.250 -0.033 1.038 2.257 0.111 -0.049
C 1.125 -0.279 0.479 0.993 -2.716 6.409
F 1.891 -0.364 -0.541 2.961 0.248 -3.206
H -0.062 -0.701 -1.756 3.636 -0.726 -2.945
H -1.170 -1.289 -0.977 -1.538 -2.116 0.894
H -0.693 1.917 -0.715 -8.093 3.360 -6.758
H -1.122 0.778 1.543 -0.536 -0.130 0.376
H 1.613 0.237 1.412 -0.968 -0.345 -1.967
H 0.916 -1.320 0.856 0.426 0.543 -0.052